**Computed tautomers (gas phase, 298.15 K, machine-learned potential, ±1.6 kJ/mol)**

tautomer A: tautomer B | ΔH (A to B) (kJ/mol) | ΔG (A to B) (kJ/mol)
CC(C)C(=O)C(=O)Br: CC(C)=C(O)C(=O)Br | 12.0 | 11.0
CC(C)C(=O)C=O: CC(C)=C(O)C=O | -2.3 | -1.1
CCC(=O)C(=O)N(C)C: CC=C(O)C(=O)N(C)C | 24.0 | 28.1
CN(C)C(=O)C(N)=O: CN(C)C(=O)C(=N)O | 48.1 | 49.9
COC(=O)C(=O)C1CC1: COC(=O)C(O)=C1CC1 | 62.9 | 63.3
COC(=O)C(=O)C1CO1: COC(=O)C(O)=C1CO1 | 42.8 | 43.4